Computed bond lengths and angles (gas phase, atoms numbered as in the SMILES, hydrogens last)

CCOCS(=O)(=O)[C@]12CCCC[C@@H]1N[C@@]2(Br)SC:

bond: length (Å)
- C1-C2: 1.514
- C2-O3: 1.433
- O3-C4: 1.383
- C4-S5: 1.820
- S5=O6: 1.435
- S5=O7: 1.439
- S5-C8: 1.834
- C8-C9: 1.523
- C9-C10: 1.552
- C10-C11: 1.547
- C11-C12: 1.548
- C12-C13: 1.504
- C13-N14: 1.484
- N14-C15: 1.466
- C15-Br16: 1.964
- C15-S17: 1.821
- S17-C18: 1.798
- C13-C8: 1.529
- C15-C8: 1.573

angle: value (degrees)
- C1-C2-O3: 111.4
- C2-O3-C4: 114.7
- O3-C4-S5: 113.2
- C4-S5-O6: 107.2
- C4-S5-O7: 105.7
- C4-S5-C8: 111.6
- O6-S5-O7: 118.9
- O6-S5-C8: 105.6
- O7-S5-C8: 107.9
- S5-C8-C9: 107.1
- S5-C8-C13: 116.4
- S5-C8-C15: 111.8
- C9-C8-C13: 109.7
- C9-C8-C15: 127.8

CCOCS(=O)(=O)[C@]12CCSC[C@]1(C(C)=O)[C@H](C(C)(C)C)CN2:

bond: length (Å)
- C1-C2: 1.507
- C2-O3: 1.432
- O3-C4: 1.385
- C4-S5: 1.817
- S5=O6: 1.437
- S5=O7: 1.442
- S5-C8: 1.873
- C8-C9: 1.532
- C9-C10: 1.528
- C10-S11: 1.812
- S11-C12: 1.822
- C12-C13: 1.527
- C13-C14: 1.559
- C14-C15: 1.513
- C14=O16: 1.213
- C13-C17: 1.585
- C17-C18: 1.553
- C18-C19: 1.526
- C18-C20: 1.534
- C18-C21: 1.532
- C17-C22: 1.560
- C22-N23: 1.478
- C13-C8: 1.561
- N23-C8: 1.447

angle: value (degrees)
- C1-C2-O3: 107.4
- C2-O3-C4: 113.9
- O3-C4-S5: 115.6
- C4-S5-O6: 103.1
- C4-S5-O7: 108.9
- C4-S5-C8: 103.5
- O6-S5-O7: 118.8
- O6-S5-C8: 110.4
- O7-S5-C8: 110.8
- S5-C8-C9: 106.1
- S5-C8-C13: 115.9
- S5-C8-N23: 102.6
- C9-C8-C13: 112.0
- C9-C8-N23: 114.6

CCOCS(=O)(=O)[C@]12CCSC[C@]1(C(C)=O)[C@@H](C(C)(C)C)CN2:

bond: length (Å)
- C1-C2: 1.506
- C2-O3: 1.432
- O3-C4: 1.380
- C4-S5: 1.842
- S5=O6: 1.440
- S5=O7: 1.438
- S5-C8: 1.876
- C8-C9: 1.528
- C9-C10: 1.530
- C10-S11: 1.812
- S11-C12: 1.821
- C12-C13: 1.526
- C13-C14: 1.550
- C14-C15: 1.512
- C14=O16: 1.215
- C13-C17: 1.566
- C17-C18: 1.549
- C18-C19: 1.536
- C18-C20: 1.529
- C18-C21: 1.530
- C17-C22: 1.548
- C22-N23: 1.481
- C13-C8: 1.563
- N23-C8: 1.448

angle: value (degrees)
- C1-C2-O3: 107.5
- C2-O3-C4: 113.3
- O3-C4-S5: 109.2
- C4-S5-O6: 108.0
- C4-S5-O7: 106.7
- C4-S5-C8: 101.5
- O6-S5-O7: 118.0
- O6-S5-C8: 111.3
- O7-S5-C8: 109.8
- S5-C8-C9: 107.2
- S5-C8-C13: 114.4
- S5-C8-N23: 101.4
- C9-C8-C13: 112.6
- C9-C8-N23: 114.6